Torsional energies (computed, gas phase, the rest relaxed at each angle, atoms numbered as in the SMILES, hydrogens last, ±0.004 eV)

c1cc([C@@H]2CO2)ccn1:

C2-C3-C4-C5 angle (degrees)  energy (eV)
0                            0.094
30                           0.021
60                           0.002
90                           0.048
120                          0.103
150                          0.116
180                          0.091
210                          0.021
240                          0.001
270                          0.049
300                          0.104
330                          0.116

CC/C=C/P:

C1-C2-C3-C4 angle (degrees)  energy (eV)
0                            0.001
30                           0.047
60                           0.087
90                           0.031
120                          0.000
150                          0.036
180                          0.084
210                          0.036
240                          0.000
270                          0.031
300                          0.087
330                          0.047

CS(=O)(=O)[C@@H]1CC[C@@H](c2ccco2)C1=O:

C7-C8-C9-C10 angle (degrees)  energy (eV)
0                             0.051
30                            0.041
60                            0.062
90                            0.036
120                           0.016
150                           0.031
180                           0.056
210                           0.015
240                           0.002
270                           0.059
300                           0.173
330                           0.134

C=CC1=CCCC1:

C1-C2-C3-C4 angle (degrees)  energy (eV)
0                            0.150
30                           0.135
60                           0.168
90                           0.250
120                          0.222
150                          0.059
180                          0.000
210                          0.059
240                          0.222
270                          0.250
300                          0.168
330                          0.135

C/N=N/Cc1ccc(C)cc1:

N2-N3-C4-C5 angle (degrees)  energy (eV)
0                            0.065
30                           0.088
60                           0.084
90                           0.020
120                          0.000
150                          0.045
180                          0.088
210                          0.045
240                          0.000
270                          0.020
300                          0.084
330                          0.088